# Reaction enthalpies from bond strengths, computed (gas phase, 298.15 K, bond dissociation enthalpies in kJ/mol, ±2 kJ/mol)

CC(=O)CC(C)C1CC1 + O (water) -> CC(=O)CC(CO)C1CC1 + [H][H] (hydrogen); broken C-H in CC(=O)CC(C)C1CC1 426.6, O-H in O (water) 496.4; formed C-O in CC(=O)CC(CO)C1CC1 397.7, H-H in [H][H] (hydrogen) 435.4; ΔH 923.0 - 833.1 = 89.9 kJ/mol